Conformers, calculated (isolated molecules, atoms numbered as in the SMILES, hydrogens last, machine-learned potential, ±0.4 kJ/mol)

CC(C)(C)/C(O)=C\C(=O)CCCl

conformer,shape,energy above the lowest (kJ/mol)
1,C1-C2-C5-O6 119°; C2-C5-O6-H22 180°; C5-C7-C8-O9 0°; C7-C8-C10-C11 -179°; C8-C10-C11-Cl12 -180°,0.0
2,C1-C2-C5-O6 -120°; C2-C5-O6-H22 180°; C5-C7-C8-O9 2°; C7-C8-C10-C11 149°; C8-C10-C11-Cl12 -71°,2.1
3,C1-C2-C5-O6 -120°; C2-C5-O6-H22 -179°; C5-C7-C8-O9 -1°; C7-C8-C10-C11 -135°; C8-C10-C11-Cl12 70°,2.4
4,C1-C2-C5-O6 -3°; C2-C5-O6-H22 2°; C5-C7-C8-O9 6°; C7-C8-C10-C11 155°; C8-C10-C11-Cl12 -72°,4.1

CC(C)C[SiH2]CC#N

conformer,shape,energy above the lowest (kJ/mol)
1,C1-C2-C4-Si5 175°; C2-C4-Si5-C6 -48°; C4-Si5-C6-C7 -50°,0.0
2,C1-C2-C4-Si5 61°; C2-C4-Si5-C6 56°; C4-Si5-C6-C7 -69°,1.6
3,C1-C2-C4-Si5 -57°; C2-C4-Si5-C6 81°; C4-Si5-C6-C7 44°,2.3
4,C1-C2-C4-Si5 172°; C2-C4-Si5-C6 -176°; C4-Si5-C6-C7 -58°,2.6
5,C1-C2-C4-Si5 63°; C2-C4-Si5-C6 -179°; C4-Si5-C6-C7 -59°,4.8

O=[N+]([O-])c1ccc2cccc(F)c2c1/C=C/[C@@]12CCC[C@@H]1SCO2

conformer,shape,energy above the lowest (kJ/mol)
1,O1-N2-C4-C5 62°; C13-C14-C15-C16 -126°; C15-C16-C17-C18 105°,0.0
2,O1-N2-C4-C5 120°; C13-C14-C15-C16 120°; C15-C16-C17-C18 108°,0.3
3,O1-N2-C4-C5 55°; C13-C14-C15-C16 -119°; C15-C16-C17-C18 -141°,3.4
4,O1-N2-C4-C5 60°; C13-C14-C15-C16 -123°; C15-C16-C17-C18 120°,7.4
5,O1-N2-C4-C5 60°; C13-C14-C15-C16 -123°; C15-C16-C17-C18 122°,10.4